Proton affinities of CCN1CCN(C(C)C)CC1 (computed, isolated molecules, 298.15 K, from a machine-learned potential, ±0.02 eV)

ion formed	atom	proton affinity (eV)
CCN1CC[NH+](C(C)C)CC1	N	10.226
CC[NH+]1CCN(C(C)C)CC1	N	10.177